# Computed tautomers (gas phase, 298.15 K, from a machine-learned potential, ±0.02 eV)

tautomer A	tautomer B	ΔH (A to B) (eV)	ΔG (A to B) (eV)	B at equilibrium (%)
CC(=O)N=C1CC([N+](=O)[O-])=NO1	CC(=O)Nc1cc([N+](=O)[O-])no1	-0.725	-0.747	>99
CC(=O)N=c1cc([N+](=O)[O-])[nH]o1	CC(=O)Nc1cc([N+](=O)[O-])no1	-0.942	-0.963	>99
C=C(O)Nc1cc([N+](=O)[O-])no1	CC(=O)Nc1cc([N+](=O)[O-])no1	-1.008	-1.022	>99
C=C(O)N=c1cc([N+](=O)[O-])[nH]o1	CC(=O)Nc1cc([N+](=O)[O-])no1	-1.704	-1.748	>99